Computed bond strengths (isolated molecules, 298.15 K, from a machine-learned potential, ±0.5 kcal/mol):

Fc1ccc(C=CCCCl)cc1

| bond | radicals formed | bond dissociation enthalpy (kcal/mol) |
| --- | --- | --- |
| C-F | fluorine atom, [F] + ClCCC=Cc1cc[c]cc1 | 126.7 |
| C-C | Fc1cc[c]cc1 + [CH]=CCCCl | 117.2 |
| C-H | Fc1[c]cc(C=CCCCl)cc1 + hydrogen atom, [H] | 115.1 |
| C-H | Fc1c[c]c(C=CCCCl)cc1 + hydrogen atom, [H] | 112.6 |
| C-H | Fc1ccc(C=[C]CCCl)cc1 + hydrogen atom, [H] | 108.4 |
| C-H | Fc1ccc([C]=CCCCl)cc1 + hydrogen atom, [H] | 104.4 |
| C-C | [CH]=Cc1ccc(F)cc1 + [CH2]CCl | 100.6 |
| C-H | Fc1ccc(C=CC[CH]Cl)cc1 + hydrogen atom, [H] | 97.8 |
| C-Cl | [CH2]CC=Cc1ccc(F)cc1 + chlorine atom, [Cl] | 85.0 |
| C-H | Fc1ccc(C=C[CH]CCl)cc1 + hydrogen atom, [H] | 81.9 |
| C-C | [CH2]C=Cc1ccc(F)cc1 + [CH2]Cl | 69.6 |

Fc1ccc(C=CCc2ccc(Cl)cc2)cc1

| bond | radicals formed | bond dissociation enthalpy (kcal/mol) |
| --- | --- | --- |
| C-F | fluorine atom, [F] + Clc1ccc(CC=Cc2cc[c]cc2)cc1 | 126.7 |
| C-C | Fc1cc[c]cc1 + [CH]=CCc1ccc(Cl)cc1 | 117.7 |
| C-H | Fc1[c]cc(C=CCc2ccc(Cl)cc2)cc1 + hydrogen atom, [H] | 115.0 |
| C-H | Fc1ccc(C=CCc2c[c]c(Cl)cc2)cc1 + hydrogen atom, [H] | 114.3 |
| C-H | Fc1ccc(C=CCc2[c]cc(Cl)cc2)cc1 + hydrogen atom, [H] | 113.0 |
| C-H | Fc1c[c]c(C=CCc2ccc(Cl)cc2)cc1 + hydrogen atom, [H] | 112.2 |
| C-H | Fc1ccc(C=[C]Cc2ccc(Cl)cc2)cc1 + hydrogen atom, [H] | 107.9 |
| C-H | Fc1ccc([C]=CCc2ccc(Cl)cc2)cc1 + hydrogen atom, [H] | 104.5 |
| C-Cl | Fc1ccc(C=CCc2cc[c]cc2)cc1 + chlorine atom, [Cl] | 97.1 |
| C-C | [CH]=Cc1ccc(F)cc1 + [CH2]c1ccc(Cl)cc1 | 88.8 |
| C-C | [CH2]C=Cc1ccc(F)cc1 + Clc1cc[c]cc1 | 84.7 |
| C-H | Fc1ccc(C=C[CH]c2ccc(Cl)cc2)cc1 + hydrogen atom, [H] | 78.1 |

Fc1ccc(C=CCc2ccncc2)cc1

| bond | radicals formed | bond dissociation enthalpy (kcal/mol) |
| --- | --- | --- |
| C-F | fluorine atom, [F] + [c]1ccc(C=CCc2ccncc2)cc1 | 126.7 |
| C-C | Fc1cc[c]cc1 + [CH]=CCc1ccncc1 | 117.6 |
| C-H | Fc1[c]cc(C=CCc2ccncc2)cc1 + hydrogen atom, [H] | 115.0 |
| C-H | Fc1ccc(C=CCc2[c]cncc2)cc1 + hydrogen atom, [H] | 113.1 |
| C-H | Fc1c[c]c(C=CCc2ccncc2)cc1 + hydrogen atom, [H] | 112.2 |
| C-H | Fc1ccc(C=[C]Cc2ccncc2)cc1 + hydrogen atom, [H] | 108.0 |
| C-H | Fc1ccc(C=CCc2c[c]ncc2)cc1 + hydrogen atom, [H] | 107.1 |
| C-H | Fc1ccc([C]=CCc2ccncc2)cc1 + hydrogen atom, [H] | 104.5 |
| C-C | [CH]=Cc1ccc(F)cc1 + [CH2]c1ccncc1 | 89.8 |
| C-C | [CH2]C=Cc1ccc(F)cc1 + [c]1ccncc1 | 83.7 |
| C-H | Fc1ccc(C=C[CH]c2ccncc2)cc1 + hydrogen atom, [H] | 75.1 |

Fc1ccc(CC=CC2CCC2)cc1

| bond | radicals formed | bond dissociation enthalpy (kcal/mol) |
| --- | --- | --- |
| C-F | fluorine atom, [F] + [c]1ccc(CC=CC2CCC2)cc1 | 126.7 |
| C-H | Fc1[c]cc(CC=CC2CCC2)cc1 + hydrogen atom, [H] | 115.0 |
| C-H | Fc1c[c]c(CC=CC2CCC2)cc1 + hydrogen atom, [H] | 112.9 |
| C-H | Fc1ccc(CC=[C]C2CCC2)cc1 + hydrogen atom, [H] | 108.7 |
| C-H | Fc1ccc(C[C]=CC2CCC2)cc1 + hydrogen atom, [H] | 108.4 |
| C-C | [CH]=CCc1ccc(F)cc1 + [CH]1CCC1 | 102.8 |
| C-H | Fc1ccc(CC=CC2[CH]CC2)cc1 + hydrogen atom, [H] | 100.7 |
| C-H | Fc1ccc(CC=CC2C[CH]C2)cc1 + hydrogen atom, [H] | 100.4 |
| C-C | [CH2]c1ccc(F)cc1 + [CH]=CC1CCC1 | 89.3 |
| C-C | Fc1cc[c]cc1 + [CH2]C=CC1CCC1 | 88.7 |
| C-H | Fc1ccc(CC=C[C]2CCC2)cc1 + hydrogen atom, [H] | 85.1 |
| C-H | Fc1ccc([CH]C=CC2CCC2)cc1 + hydrogen atom, [H] | 81.1 |

N#CC=CCC#N

| bond | radicals formed | bond dissociation enthalpy (kcal/mol) |
| --- | --- | --- |
| C-C | [C]#N + [CH]=CCC#N | 132.0 |
| C-H | N#CC=[C]CC#N + hydrogen atom, [H] | 112.4 |
| C-H | N#C[C]=CCC#N + hydrogen atom, [H] | 108.6 |
| C-C | [CH2]C=CC#N + [C]#N | 101.4 |
| C-C | [CH]=CC#N + [CH2]C#N | 95.5 |
| C-H | N#C[CH]C=CC#N + hydrogen atom, [H] | 80.4 |

N#CC=CCCCl

| bond | radicals formed | bond dissociation enthalpy (kcal/mol) |
| --- | --- | --- |
| C-C | [C]#N + [CH]=CCCCl | 132.8 |
| C-H | N#CC=[C]CCCl + hydrogen atom, [H] | 111.1 |
| C-H | N#C[C]=CCCCl + hydrogen atom, [H] | 107.5 |
| C-C | [CH]=CC#N + [CH2]CCl | 104.1 |
| C-H | N#CC=CC[CH]Cl + hydrogen atom, [H] | 98.0 |
| C-H | N#CC=C[CH]CCl + hydrogen atom, [H] | 84.9 |
| C-Cl | [CH2]CC=CC#N + chlorine atom, [Cl] | 84.8 |
| C-C | [CH2]C=CC#N + [CH2]Cl | 71.6 |

N#CC=CCCO

| bond | radicals formed | bond dissociation enthalpy (kcal/mol) |
| --- | --- | --- |
| C-C | [C]#N + [CH]=CCCO | 132.8 |
| C-H | N#CC=[C]CCO + hydrogen atom, [H] | 108.8 |
| C-H | N#C[C]=CCCO + hydrogen atom, [H] | 107.3 |
| O-H | N#CC=CCC[O] + hydrogen atom, [H] | 105.4 |
| C-C | [CH]=CC#N + [CH2]CO | 105.4 |
| C-H | N#CC=CC[CH]O + hydrogen atom, [H] | 95.3 |
| C-O | [CH2]CC=CC#N + hydroxyl radical, [OH] | 94.9 |
| C-H | N#CC=C[CH]CO + hydrogen atom, [H] | 85.1 |
| C-C | [CH2]C=CC#N + [CH2]O | 70.4 |

N#CC=CCCc1ccccc1

| bond | radicals formed | bond dissociation enthalpy (kcal/mol) |
| --- | --- | --- |
| C-C | [C]#N + [CH]=CCCc1ccccc1 | 133.7 |
| C-H | N#CC=CCCc1cc[c]cc1 + hydrogen atom, [H] | 113.0 |
| C-H | N#CC=CCCc1c[c]ccc1 + hydrogen atom, [H] | 112.5 |
| C-H | N#CC=CCCc1[c]cccc1 + hydrogen atom, [H] | 112.4 |
| C-H | N#CC=[C]CCc1ccccc1 + hydrogen atom, [H] | 110.0 |
| C-H | N#C[C]=CCCc1ccccc1 + hydrogen atom, [H] | 107.3 |
| C-C | [CH]=CC#N + [CH2]Cc1ccccc1 | 105.7 |
| C-C | [CH2]CC=CC#N + phenyl radical, [c]1ccccc1 | 103.5 |
| C-H | N#CC=CC[CH]c1ccccc1 + hydrogen atom, [H] | 88.1 |
| C-H | N#CC=C[CH]Cc1ccccc1 + hydrogen atom, [H] | 84.2 |
| C-C | [CH2]C=CC#N + benzyl radical, [CH2]c1ccccc1 | 61.3 |